Conformers of CN[C@H](C#N)COCC(C)(C)[C@@H]1CCC[C@@H](Br)S1 (computed, isolated molecules, atoms numbered as in the SMILES, hydrogens last, ±0.004 eV):

{"conformer": "1", "shape": "C1-N2-C3-C4 -69°; N2-C3-C6-O7 -62°; C3-C6-O7-C8 -165°; C6-O7-C8-C9 118°; O7-C8-C9-C10 60°; C9 on C12 equatorial; Br17 on C16 axial", "energy_above_the_lowest_ev": 0.000}
{"conformer": "2", "shape": "C1-N2-C3-C4 -69°; N2-C3-C6-O7 -63°; C3-C6-O7-C8 175°; C6-O7-C8-C9 -178°; O7-C8-C9-C10 -177°", "energy_above_the_lowest_ev": 0.095}
{"conformer": "3", "shape": "C1-N2-C3-C4 54°; N2-C3-C6-O7 -65°; C3-C6-O7-C8 90°; C6-O7-C8-C9 168°; O7-C8-C9-C10 57°", "energy_above_the_lowest_ev": 0.197}
{"conformer": "4", "shape": "C1-N2-C3-C4 -170°; N2-C3-C6-O7 -72°; C3-C6-O7-C8 -177°; C6-O7-C8-C9 179°; O7-C8-C9-C10 -176°", "energy_above_the_lowest_ev": 0.229}